**Isomers of C9H9NO2, calculated (isolated molecules, 298.15 K, from a machine-learned potential, ±0.9 kJ/mol)**

isomer	ΔH relative to the lowest isomer listed (kJ/mol)
CC#CCOC(=O)/C=C\CC#N	5.2
CC#CCOC(=O)/C=C/CC#N	0.0